# Computed enthalpies of isomers (gas phase, 298.15 K, from a machine-learned potential, ±0.8 kJ/mol)

## C10H14N2

| isomer | ΔH relative to the lowest isomer listed (kJ/mol) |
| --- | --- |
| CN(C)[C@@H]1C=C[C@H](CC#N)C=C1 | 0.0 |
| CN(C)[C@@H]1C=C[C@@H](CC#N)C=C1 | 0.2 |

## C2H3NO2S

| isomer | ΔH relative to the lowest isomer listed (kJ/mol) |
| --- | --- |
| O=[N+]([O-])/C=C\S | 0.0 |
| O=[N+]([O-])/C=C/S | 3.1 |

## C6H12O2

| isomer | ΔH relative to the lowest isomer listed (kJ/mol) |
| --- | --- |
| CO[C@H]1CC[C@H]1CO | 0.0 |
| CO[C@H]1CC[C@@H]1CO | 4.4 |